## Enthalpies of homolysis (calculated, gas phase, 298.15 K, machine-learned potential, ±0.5 kcal/mol)

### CC(C)(C)CO[SiH3]

bond: radicals formed | enthalpy of homolysis (kcal/mol)
C-C: methyl radical, [CH3] + C[C](C)CO[SiH3] | 88.9
C-C: tert-butyl radical, C[C](C)C + [CH2]O[SiH3] | 85.9
C-O: [CH2]C(C)(C)C + [O][SiH3] | 97.9
O-Si: CC(C)(C)C[O] + [SiH3] | 111.8
C-H: [CH2]C(C)(C)CO[SiH3] + hydrogen atom, [H] | 102.4
C-H: CC(C)(C)[CH]O[SiH3] + hydrogen atom, [H] | 96.5
Si-H: CC(C)(C)CO[SiH2] + hydrogen atom, [H] | 92.7

### CC(=O)NC(CC=O)OC(C)=O

C-C: methyl radical, [CH3] + CC(=O)OC(CC=O)N[C]=O | 89.1
C-N: acetyl radical, C[C]=O + CC(=O)OC([NH])CC=O | 98.7
C-N: CC([NH])=O + CC(=O)O[CH]CC=O | 98.7
C-C: CC(=O)N[CH]OC(C)=O + [CH2]C=O | 81.7
C-C: [CH2]C(NC(C)=O)OC(C)=O + formyl radical, [CH]=O | 85.1
C-O: CC(=O)N[CH]CC=O + CC([O])=O | 85.1
C-O: CC(=O)NC([O])CC=O + acetyl radical, C[C]=O | 99.4
C-C: CC(=O)NC(CC=O)O[C]=O + methyl radical, [CH3] | 94.4
C-H: [CH2]C(=O)NC(CC=O)OC(C)=O + hydrogen atom, [H] | 98.4
N-H: CC(=O)[N]C(CC=O)OC(C)=O + hydrogen atom, [H] | 109.4
C-H: CC(=O)N[C](CC=O)OC(C)=O + hydrogen atom, [H] | 96.9
C-H: CC(=O)NC([CH]C=O)OC(C)=O + hydrogen atom, [H] | 93.7
C-H: CC(=O)NC(C[C]=O)OC(C)=O + hydrogen atom, [H] | 90.2
C-H: [CH2]C(=O)OC(CC=O)NC(C)=O + hydrogen atom, [H] | 98.7

### CC(=O)[SiH2]OC[N+](=O)[O-]

C-C: methyl radical, [CH3] + O=[C][SiH2]OC[N+](=O)[O-] | 77.3
C-Si: acetyl radical, C[C]=O + O=[N+]([O-])CO[SiH2] | 75.7
O-Si: CC(=O)[SiH2] + [O]C[N+](=O)[O-] | 115.9
C-O: CC(=O)[SiH2][O] + [CH2][N+](=O)[O-] | 91.2
C-H: [CH2]C(=O)[SiH2]OC[N+](=O)[O-] + hydrogen atom, [H] | 95.2
Si-H: CC(=O)[SiH]OC[N+](=O)[O-] + hydrogen atom, [H] | 91.8
C-H: CC(=O)[SiH2]O[CH][N+](=O)[O-] + hydrogen atom, [H] | 89.2
C-N: [CH2]O[SiH2]C(C)=O + O=[N+][O-] | 62.1

### CC(C)c1ccc([N+](=O)[O-])nc1

C-C: methyl radical, [CH3] + C[CH]c1ccc([N+](=O)[O-])nc1 | 76.2
C-C: isopropyl radical, C[CH]C + O=[N+]([O-])c1cc[c]cn1 | 103.4
C-H: [CH2]C(C)c1ccc([N+](=O)[O-])nc1 + hydrogen atom, [H] | 101.8
C-H: C[C](C)c1ccc([N+](=O)[O-])nc1 + hydrogen atom, [H] | 86.1
C-H: CC(C)c1[c]cc([N+](=O)[O-])nc1 + hydrogen atom, [H] | 112.4
C-H: CC(C)c1c[c]c([N+](=O)[O-])nc1 + hydrogen atom, [H] | 114.9
C-H: CC(C)c1[c]nc([N+](=O)[O-])cc1 + hydrogen atom, [H] | 107.9
C-N: CC(C)c1cc[c]nc1 + O=[N+][O-] | 67.1

### COC(=O)C1CC(Br)CCC1=O

C-O: methyl radical, [CH3] + [O]C(=O)C1CC(Br)CCC1=O | 89.7
C-O: methoxy radical, C[O] + O=[C]C1CC(Br)CCC1=O | 101.7
C-C: CO[C]=O + O=C1[CH]CC(Br)CC1 | 84.5
C-Br: COC(=O)C1C[CH]CCC1=O + bromine atom, [Br] | 71.8
C-H: [CH2]OC(=O)C1CC(Br)CCC1=O + hydrogen atom, [H] | 99.9
C-H: COC(=O)[C]1CC(Br)CCC1=O + hydrogen atom, [H] | 92.8
C-H: COC(=O)C1[CH]C(Br)CCC1=O + hydrogen atom, [H] | 97.1
C-H: COC(=O)C1C[C](Br)CCC1=O + hydrogen atom, [H] | 98.6
C-H: COC(=O)C1CC(Br)[CH]CC1=O + hydrogen atom, [H] | 96.2
C-H: COC(=O)C1CC(Br)C[CH]C1=O + hydrogen atom, [H] | 93.5

### CC(C)(C)c1cc(N)nc(S)c1

C-C: methyl radical, [CH3] + C[C](C)c1cc(N)nc(S)c1 | 76.8
C-C: tert-butyl radical, C[C](C)C + Nc1c[c]cc(S)n1 | 99.1
C-N: CC(C)(C)c1c[c]nc(S)c1 + amino radical, [NH2] | 105.5
C-S: CC(C)(C)c1c[c]nc(N)c1 + sulfanyl radical, [SH] | 85.6
C-H: [CH2]C(C)(C)c1cc(N)nc(S)c1 + hydrogen atom, [H] | 102.2
C-H: CC(C)(C)c1[c]c(N)nc(S)c1 + hydrogen atom, [H] | 112.8
N-H: CC(C)(C)c1cc([NH])nc(S)c1 + hydrogen atom, [H] | 94.3
S-H: CC(C)(C)c1cc(N)nc([S])c1 + hydrogen atom, [H] | 84.5
C-H: CC(C)(C)c1[c]c(S)nc(N)c1 + hydrogen atom, [H] | 113.8

### NCCCCO

C-N: amino radical, [NH2] + [CH2]CCCO | 88.7
C-C: [CH2]N + [CH2]CCO | 85.1
C-C: [CH2]CN + [CH2]CO | 92.6
C-C: [CH2]CCN + [CH2]O | 89.4
C-O: [CH2]CCCN + hydroxyl radical, [OH] | 97.4
N-H: [NH]CCCCO + hydrogen atom, [H] | 100.9
C-H: N[CH]CCCO + hydrogen atom, [H] | 93.5
C-H: NC[CH]CCO + hydrogen atom, [H] | 98.2
C-H: NCC[CH]CO + hydrogen atom, [H] | 99.7
C-H: NCCC[CH]O + hydrogen atom, [H] | 93.1
O-H: NCCCC[O] + hydrogen atom, [H] | 107.6